Calculated bonds broken and formed (gas phase, 298.15 K, bond dissociation enthalpies in kcal/mol, ±0.6 kcal/mol)

CC(C)(C)c1cocc1C(F)(F)F + O -> CO + CC(C)c1cocc1C(F)(F)F; broken C-C in CC(C)(C)c1cocc1C(F)(F)F 77.6, O-H in O 118.6; formed C-O in CO 91.8, C-H in CC(C)c1cocc1C(F)(F)F 88.3; ΔH 196.2 - 180.1 = 16.1 kcal/mol

CC(C)(C)c1cocc1C=O + CCl -> C + CC(C)(C)c1coc(Cl)c1C=O; broken H-C in CC(C)(C)c1cocc1C=O 119.1, C-Cl in CCl 83.6; formed H-C in C 104.7, C-Cl in CC(C)(C)c1coc(Cl)c1C=O 100.4; ΔH 202.7 - 205.1 = -2.4 kcal/mol

CC(C)(C)c1cocc1S + O -> CO + CC(C)c1cocc1S; broken C-C in CC(C)(C)c1cocc1S 78.7, O-H in O 118.6; formed C-O in CO 91.8, C-H in CC(C)c1cocc1S 88.5; ΔH 197.3 - 180.3 = 17.0 kcal/mol